Computed geometry (gas phase, Å, at the energy minimum):

23
C6H13NO2Si
H 1.27 -1.51 -1.10
H -0.25 -2.15 -0.47
H 0.49 -2.02 3.11
C 0.77 -1.87 -0.20
H 2.50 0.79 2.27
O -1.37 2.09 -0.94
O -2.51 3.13 -2.50
H -0.77 0.68 -3.24
Si 0.78 -0.58 1.13
N -0.70 0.87 -0.65
H -0.32 1.83 1.10
H -0.12 -0.40 3.43
C -0.18 0.92 0.51
C -1.82 0.91 -3.06
H -2.33 1.11 -3.98
H 1.29 -2.77 0.14
C -0.07 -1.19 2.68
H -2.25 0.04 -2.56
H 3.11 -0.83 1.91
C -1.95 2.12 -2.19
H -1.08 -1.53 2.47
H 3.01 0.38 0.63
C 2.51 -0.00 1.52

Structure: CC(=O)O/N=C/[Si](C)(C)C

23
C6H13NO2Si
H -2.66 2.14 -1.08
C -1.15 -0.67 -1.82
Si -1.37 0.21 -0.20
H -2.05 -1.25 -2.05
H -0.31 -1.36 -1.77
H -0.99 0.03 -2.63
H 3.63 0.50 1.49
C 3.81 -0.07 0.58
H 0.08 2.39 0.19
H -0.76 -1.67 1.27
H -2.52 -1.54 1.08
H -2.92 1.95 0.65
C -2.80 1.41 -0.28
C 0.16 1.30 0.13
H -3.73 0.88 -0.48
N 1.37 0.93 0.28
C -1.60 -0.97 1.22
O 2.77 -2.21 0.28
C 2.68 -1.02 0.34
H 3.89 0.64 -0.24
O 1.42 -0.49 0.18
H -1.67 -0.45 2.17
H 4.72 -0.66 0.68

Structure: CC(=O)O/N=C\[Si](C)(C)C

22
C10H8N2O2
H -0.96 2.62 -3.33
H 0.49 -4.81 3.27
H 0.69 -4.95 1.51
N 0.10 5.76 -2.28
C 0.41 -2.97 2.24
C 0.38 1.60 0.16
C -0.66 1.00 -1.94
C 0.04 4.65 -1.94
O 0.92 -2.29 3.07
H -0.72 -1.49 -0.97
H 0.75 1.30 1.13
C 0.45 2.92 -0.25
N 0.17 -1.13 0.86
C -0.18 0.63 -0.69
C -0.27 -0.77 -0.28
H -0.91 -4.64 2.18
C 0.15 -4.45 2.31
C -0.59 2.33 -2.36
C -0.03 3.28 -1.51
H -1.09 0.26 -2.59
H 0.88 3.67 0.39
O -0.04 -2.51 1.02

Structure: CC(=O)O/N=C/c1ccc(C#N)cc1

24
C10H11NO2
C -0.25 -2.45 -3.70
O -0.73 -2.82 -4.73
C -0.57 0.46 -0.01
O -0.91 -1.45 -3.03
H 1.04 1.58 4.39
H 1.38 -3.77 -3.73
H 1.73 -2.21 -2.94
H -1.64 2.83 2.18
H -1.87 0.24 -1.77
H -2.25 1.80 0.02
H 0.78 -3.41 -2.09
N -0.29 -1.07 -1.82
C 0.57 0.04 0.68
C -1.01 2.05 1.76
C 0.52 2.28 3.74
C 0.12 1.64 2.45
H -0.35 2.66 4.28
C -1.36 1.47 0.54
C 1.00 -3.00 -3.07
H 1.18 -0.75 0.26
C -0.98 -0.13 -1.28
C 0.91 0.62 1.89
H 1.19 3.13 3.56
H 1.79 0.28 2.42

Structure: CC(=O)O/N=C/c1ccc(C)cc1

23
C9H10N2O2
H 0.53 0.47 -1.23
H -0.72 2.51 -1.74
H 3.45 -2.91 0.64
O 3.20 -1.54 -2.13
H -2.30 4.14 -0.96
C -0.98 1.92 -0.87
C -2.36 1.58 1.07
H -3.17 1.88 1.72
C 2.71 -1.98 -1.13
C -2.03 2.35 -0.05
N 1.07 -1.91 0.52
H 4.07 -3.56 -0.90
N -2.77 3.47 -0.37
O 1.61 -1.33 -0.64
H -3.26 3.91 0.39
H -1.91 -0.15 2.23
C -0.59 -0.01 0.54
C -0.27 0.77 -0.58
C -1.65 0.43 1.36
H 2.43 -3.94 -0.33
C 3.20 -3.18 -0.38
H -0.33 -1.69 1.86
C 0.08 -1.23 0.97

Structure: CC(=O)O/N=C\c1ccc(N)cc1

23
C9H8N2O4
O 0.60 -1.68 -2.33
H -0.76 1.52 -0.58
C -0.89 2.16 1.47
C -0.62 1.80 2.78
H 0.67 -2.44 -5.50
N -0.97 2.73 3.86
C 0.38 -1.43 -3.66
C 0.05 0.05 0.76
C -0.56 1.27 0.46
O -1.49 3.79 3.54
C -0.02 0.59 3.11
H 1.92 -2.77 -4.27
H 0.33 -3.51 -4.12
C 0.31 -0.28 2.09
O -0.12 -0.44 -4.10
H 0.18 0.36 4.15
C 0.85 -2.62 -4.45
O -0.72 2.39 5.01
H 0.78 -1.23 2.32
H 0.87 -1.85 -0.01
C 0.41 -0.90 -0.29
H -1.36 3.10 1.26
N 0.18 -0.61 -1.51

Structure: CC(=O)O/N=C/c1ccc([N+](=O)[O-])cc1